Conformers, computed (isolated molecules, atoms numbered as in the SMILES, hydrogens last, ±0.4 kJ/mol)

**COC(CC#N)(OC)C(F)(F)F**

conformer: shape | relative energy (kJ/mol)
1: C1-O2-C3-C4 60°; O2-C3-C4-C5 -80°; O2-C3-O7-C8 -53°; O2-C3-C9-F10 -70° | 0.0
2: C1-O2-C3-C4 -180°; O2-C3-C4-C5 -164°; O2-C3-O7-C8 62°; O2-C3-C9-F10 73° | 0.5
3: C1-O2-C3-C4 61°; O2-C3-C4-C5 177°; O2-C3-O7-C8 -58°; O2-C3-C9-F10 168° | 5.7
4: C1-O2-C3-C4 -51°; O2-C3-C4-C5 -51°; O2-C3-O7-C8 -51°; O2-C3-C9-F10 -76° | 10.8
5: C1-O2-C3-C4 -48°; O2-C3-C4-C5 -43°; O2-C3-O7-C8 61°; O2-C3-C9-F10 -66° | 13.6

**COC(CC#N)(OC)S(C)(=O)=O**

1: C1-O2-C3-C4 -57°; O2-C3-C4-C5 -45°; O2-C3-O7-C8 45°; O2-C3-S9-C10 38° | 0.0
2: C1-O2-C3-C4 -36°; O2-C3-C4-C5 -52°; O2-C3-O7-C8 63°; O2-C3-S9-C10 61° | 3.6
3: C1-O2-C3-C4 163°; O2-C3-C4-C5 -70°; O2-C3-O7-C8 176°; O2-C3-S9-C10 -35° | 6.7
4: C1-O2-C3-C4 58°; O2-C3-C4-C5 -179°; O2-C3-O7-C8 -46°; O2-C3-S9-C10 162° | 9.6
5: C1-O2-C3-C4 57°; O2-C3-C4-C5 167°; O2-C3-O7-C8 -61°; O2-C3-S9-C10 -148° | 11.6